# Tautomeric equilibria, computed (gas phase, 298.15 K, machine-learned potential, ±2 kJ/mol)

| tautomer A | tautomer B | ΔH (A to B) (kJ/mol) | ΔG (A to B) (kJ/mol) | B at equilibrium (%) |
| --- | --- | --- | --- | --- |
| CC(=O)C=C1C=CNC(=O)C1 | CC(=O)Cc1cc[nH]c(=O)c1 | -41.9 | -40.8 | >99 |
| CC(=O)C=C1C=CNC(O)=C1 | CC(=O)Cc1cc[nH]c(=O)c1 | -68.3 | -67.8 | >99 |
| C=C(O)Cc1cc[nH]c(=O)c1 | CC(=O)Cc1cc[nH]c(=O)c1 | -48.3 | -50.8 | >99 |
| C=C(O)CC1=CC=NC(=O)C1 | CC(=O)Cc1cc[nH]c(=O)c1 | -139.5 | -139.3 | >99 |
| C=C(O)Oc1cc[nH]c(=O)c1 | CC(=O)Oc1cc[nH]c(=O)c1 | -99.1 | -101.6 | >99 |
| C=C(O)Oc1ccnc(O)c1 | CC(=O)Oc1cc[nH]c(=O)c1 | -98.5 | -101.1 | >99 |
| CC(=O)Oc1ccnc(O)c1 | CC(=O)Oc1cc[nH]c(=O)c1 | 4.7 | 4.1 | 16 |
| C=C(O)c1cc[nH]c(=O)c1 | CC(=O)c1cc[nH]c(=O)c1 | -47.3 | -49.0 | >99 |
| C=C(O)c1ccnc(O)c1 | CC(=O)c1cc[nH]c(=O)c1 | -45.5 | -47.8 | >99 |
| CC(=O)c1ccnc(O)c1 | CC(=O)c1cc[nH]c(=O)c1 | 1.0 | 0.4 | 46 |